Computed positions (bohr) and forces (hartree/bohr, ±0.00018), a distorted molecule. Atoms in the order of the SMILES, hydrogens last

COc1ccc([C@@H](C=O)CC2CC2)cc1

Energy above the relaxed shape: 0.1613 hartree

C1: at (-0.893, -4.843, 7.998); force (0.1279, -0.0292, 0.0762)
O2: at (-1.211, -5.499, 5.657); force (-0.0081, 0.0052, -0.1145)
C3: at (-1.219, -3.553, 3.835); force (-0.0159, -0.0006, 0.0135)
C4: at (-0.996, -0.911, 4.285); force (0.0147, -0.0162, 0.0029)
C5: at (-1.047, 0.817, 2.260); force (0.0081, 0.0008, 0.0852)
C6: at (-1.407, -0.048, -0.092); force (-0.0069, 0.0111, -0.0575)
C7: at (-1.458, 1.772, -2.157); force (-0.0284, 0.0845, -0.0027)
C8: at (-3.752, 3.867, -1.422); force (0.0555, 0.0452, -0.0265)
O9: at (-3.518, 6.224, -1.308); force (-0.0057, -0.0753, 0.0027)
C10: at (1.021, 3.287, -2.456); force (-0.0611, 0.0820, -0.0396)
C11: at (3.101, 1.922, -3.408); force (-0.0105, -0.1082, 0.0198)
C12: at (2.986, 1.104, -6.175); force (0.0599, -0.0760, 0.0382)
C13: at (4.959, 2.687, -5.200); force (0.0931, -0.1882, 0.0575)
C14: at (-1.753, -2.510, -0.698); force (0.0001, -0.0616, 0.0422)
C15: at (-1.756, -4.309, 1.419); force (0.0033, 0.0146, -0.0738)
H16: at (-2.283, -3.723, 8.634); force (-0.0526, 0.0388, 0.0353)
H17: at (-0.568, -6.734, 9.042); force (-0.0143, 0.0356, -0.0059)
H18: at (1.150, -3.745, 8.337); force (-0.0479, -0.0214, -0.0065)
H19: at (-0.465, -0.269, 6.155); force (-0.0058, 0.0014, -0.0009)
H20: at (-0.768, 2.804, 2.886); force (-0.0037, -0.0145, -0.0184)
H21: at (-2.277, 1.141, -3.977); force (0.0131, -0.0075, 0.0084)
H22: at (-5.548, 2.935, -1.455); force (-0.0203, -0.0038, 0.0089)
H23: at (1.403, 4.404, -0.767); force (-0.0007, -0.0032, 0.0029)
H24: at (0.595, 4.895, -4.074); force (0.0052, -0.0320, 0.0406)
H25: at (3.451, 0.172, -2.217); force (0.0068, 0.0240, -0.0127)
H26: at (3.654, -0.863, -6.604); force (-0.0162, 0.0230, 0.0017)
H27: at (1.861, 1.969, -7.359); force (-0.0652, 0.0362, -0.0577)
H28: at (6.918, 1.900, -4.574); force (-0.0345, 0.0087, -0.0253)
H29: at (5.095, 4.367, -5.271); force (0.0114, 0.2258, -0.0344)
H30: at (-1.899, -3.177, -2.697); force (-0.0020, 0.0072, 0.0240)
H31: at (-2.017, -6.217, 0.739); force (0.0005, -0.0064, 0.0165)